Computed bond dissociation enthalpy by substituent (isolated molecules, 298.15 K, ±0.5 kcal/mol):

substituent: molecule | product | bond dissociation enthalpy (kcal/mol)
hydroxy: CS(=O)(=O)CC(O)CN | [CH2]C(O)CS(C)(=O)=O + [NH2] | 89.1
cyclobutyl: CS(=O)(=O)CC(CN)C1CCC1 | [CH2]C(CS(C)(=O)=O)C1CCC1 + [NH2] | 87.3
H: CS(=O)(=O)CCCN | [CH2]CCS(C)(=O)=O + [NH2] | 87.1
aminomethyl: CS(=O)(=O)CC(CN)CN | [CH2]C(CN)CS(C)(=O)=O + [NH2] | 86.6
isopropenyl: C=C(C)C(CN)CS(C)(=O)=O | [CH2]C(CS(C)(=O)=O)C(=C)C + [NH2] | 86.6
vinyl: C=CC(CN)CS(C)(=O)=O | [CH2]C(C=C)CS(C)(=O)=O + [NH2] | 86.3
methylthio: CSC(CN)CS(C)(=O)=O | [CH2]C(CS(C)(=O)=O)SC + [NH2] | 86.5
methyl: CC(CN)CS(C)(=O)=O | [CH2]C(C)CS(C)(=O)=O + [NH2] | 88.1

fluoro: N#CCC#CCF | [CH2]C#N + [C]#CCF | 114.2
hydroxymethyl: N#CCC#CCCO | [CH2]C#N + [C]#CCCO | 113.7
acetamido: CC(=O)NCC#CCC#N | [C]#CCNC(C)=O + [CH2]C#N | 114.3
aminomethyl: N#CCC#CCCN | [CH2]C#N + [C]#CCCN | 113.9
acetoxy: CC(=O)OCC#CCC#N | [C]#CCOC(C)=O + [CH2]C#N | 114.5
amino: N#CCC#CCN | [CH2]C#N + [C]#CCN | 113.5
phenyl: N#CCC#CCc1ccccc1 | [CH2]C#N + [C]#CCc1ccccc1 | 113.9
isopropyl: CC(C)CC#CCC#N | [C]#CCC(C)C + [CH2]C#N | 114.2

trifluoromethoxy: FC(F)(F)Oc1ccc(C2CCC2)cc1 | FC(F)(F)Oc1c[c]c(C2CCC2)cc1 + [H] | 112.5
fluoro: Fc1ccc(C2CCC2)cc1 | Fc1c[c]c(C2CCC2)cc1 + [H] | 112.3
propynyl: CC#Cc1ccc(C2CCC2)cc1 | CC#Cc1c[c]c(C2CCC2)cc1 + [H] | 112.0
trifluoromethyl: FC(F)(F)c1ccc(C2CCC2)cc1 | FC(F)(F)c1c[c]c(C2CCC2)cc1 + [H] | 113.2
carbamoyl: NC(=O)c1ccc(C2CCC2)cc1 | NC(=O)c1c[c]c(C2CCC2)cc1 + [H] | 112.2
hydroxymethyl: OCc1ccc(C2CCC2)cc1 | OCc1c[c]c(C2CCC2)cc1 + [H] | 111.9
nitro: O=[N+]([O-])c1ccc(C2CCC2)cc1 | O=[N+]([O-])c1c[c]c(C2CCC2)cc1 + [H] | 112.7
difluoromethyl: FC(F)c1ccc(C2CCC2)cc1 | FC(F)c1c[c]c(C2CCC2)cc1 + [H] | 112.3